Reaction enthalpies from bond strengths (computed, isolated molecules, 298.15 K, bond dissociation enthalpies in kcal/mol, machine-learned potential, ±0.6 kcal/mol)

O=Cc1ccc2c(Cl)c[nH]c2c1 + ClCl -> O=CCl + Clc1ccc2c(Cl)c[nH]c2c1
Broken: C-C in O=Cc1ccc2c(Cl)c[nH]c2c1 100.6, Cl-Cl in ClCl 57.8
Formed: C-Cl in O=CCl 82.9, C-Cl in Clc1ccc2c(Cl)c[nH]c2c1 97.0
ΔH = 158.4 - 179.9 = -21.5 kcal/mol